**Computed vibrations (isolated molecules, harmonic)**

**CS[C@H]1C[C@H]2CCCC[C@H](CCc3ncc[nH]3)[C@H]2[C@H](S(N)(=O)=O)C1, C17H29N3O2S2**

Harmonic vibrations (cm^-1): 13, 35, 44, 58, 64, 72, 84, 102, 120, 134, 151, 164, 174, 175, 202, 207, 216, 242, 264, 272, 282, 308, 316, 330, 349, 363, 390, 410, 424, 441, 459, 488, 496, 512, 553, 571, 617, 648, 663, 668, 676, 704, 705, 727, 742, 745, 766, 810, 821, 838, 860, 872, 877, 889, 899, 912, 928, 932, 950, 967, 972, 974, 986, 997, 1005, 1013, 1042, 1068, 1073, 1088, 1095, 1104, 1111, 1133, 1144, 1146, 1150, 1158, 1164, 1169, 1185, 1207, 1214, 1229, 1242, 1245, 1270, 1283, 1286, 1297, 1310, 1314, 1326, 1335, 1352, 1355, 1366, 1373, 1375, 1376, 1382, 1384, 1391, 1394, 1397, 1408, 1413, 1420, 1425, 1432, 1475, 1478, 1482, 1484, 1489, 1490, 1493, 1499, 1505, 1508, 1510, 1517, 1592, 1596, 3008, 3014, 3023, 3026, 3029, 3030, 3034, 3036, 3039, 3041, 3042, 3042, 3045, 3048, 3054, 3063, 3070, 3079, 3083, 3096, 3107, 3109, 3129, 3145, 3257, 3285, 3528, 3596, 3640
Zero-point energy: 1209 kJ/mol
Entropy at 298.15 K (vibrations below 60 cm^-1 counted as 60): 679.4 J/(mol K)
Rotational constants (GHz): 0.268, 0.169, 0.134

**CS[C@H]1C[C@H]2CCCC[C@H](CCc3ncc[nH]3)[C@H]2[C@@H](S(N)(=O)=O)C1, C17H29N3O2S2**

Harmonic vibrations (cm^-1): 25, 39, 55, 63, 78, 101, 105, 116, 122, 144, 156, 159, 165, 189, 196, 206, 241, 253, 260, 276, 292, 299, 326, 342, 366, 372, 390, 411, 430, 445, 460, 486, 499, 519, 544, 592, 599, 619, 634, 642, 689, 735, 736, 748, 754, 772, 787, 789, 813, 829, 862, 868, 888, 901, 910, 917, 936, 948, 962, 968, 974, 980, 996, 1000, 1008, 1017, 1055, 1081, 1086, 1097, 1108, 1112, 1124, 1139, 1142, 1145, 1153, 1166, 1172, 1183, 1189, 1192, 1217, 1224, 1241, 1254, 1261, 1281, 1288, 1301, 1303, 1313, 1322, 1333, 1342, 1349, 1353, 1357, 1365, 1369, 1378, 1383, 1388, 1390, 1393, 1399, 1405, 1418, 1422, 1436, 1475, 1476, 1485, 1489, 1493, 1496, 1499, 1504, 1505, 1516, 1518, 1528, 1594, 1639, 2996, 3013, 3014, 3017, 3023, 3025, 3025, 3035, 3038, 3040, 3041, 3043, 3044, 3055, 3058, 3061, 3067, 3083, 3085, 3096, 3109, 3132, 3145, 3171, 3220, 3264, 3292, 3610, 3676
Zero-point energy: 1210 kJ/mol
Entropy at 298.15 K (vibrations below 60 cm^-1 counted as 60): 669.3 J/(mol K)
Rotational constants (GHz): 0.292, 0.144, 0.113

**CS[C@H]1C[C@H]2CCCC[C@H](CCc3ncc[nH]3)[C@@H]2[C@@H](S(N)(=O)=O)C1, C17H29N3O2S2**

Harmonic vibrations (cm^-1): 24, 26, 43, 54, 74, 74, 88, 104, 112, 120, 142, 152, 166, 174, 179, 215, 226, 230, 250, 254, 281, 288, 308, 332, 358, 372, 390, 399, 418, 432, 461, 470, 476, 523, 537, 553, 590, 608, 631, 659, 666, 680, 728, 738, 743, 749, 769, 779, 830, 836, 857, 868, 873, 887, 915, 925, 934, 952, 967, 974, 976, 982, 1000, 1007, 1020, 1038, 1044, 1068, 1078, 1088, 1098, 1105, 1111, 1128, 1132, 1133, 1150, 1155, 1162, 1172, 1178, 1193, 1207, 1217, 1242, 1254, 1258, 1279, 1286, 1296, 1302, 1314, 1320, 1323, 1340, 1345, 1354, 1361, 1365, 1375, 1376, 1380, 1383, 1389, 1393, 1397, 1404, 1413, 1418, 1432, 1477, 1481, 1483, 1486, 1489, 1493, 1497, 1501, 1504, 1507, 1517, 1518, 1590, 1596, 2993, 3006, 3009, 3012, 3016, 3022, 3030, 3033, 3036, 3039, 3044, 3045, 3060, 3061, 3065, 3070, 3079, 3083, 3103, 3112, 3122, 3129, 3133, 3146, 3256, 3284, 3534, 3622, 3648
Zero-point energy: 1207 kJ/mol
Entropy at 298.15 K (vibrations below 60 cm^-1 counted as 60): 684.4 J/(mol K)
Rotational constants (GHz): 0.341, 0.139, 0.110